Calculated enthalpies of isomers (gas phase, 298.15 K):

C8H8O2 (±0.2 kcal/mol)

| isomer | relative enthalpy (kcal/mol) |
| --- | --- |
| C#C/C(=C/C=C)C(=O)CO | 2.7 |
| C#C/C(=C\C=C)C(=O)CO | 0.0 |

C10H22BNO4Si (±0.3 kcal/mol)

| isomer | relative enthalpy (kcal/mol) |
| --- | --- |
| CNC(=O)[C@H]1OCC[C@@H]([Si](C)(C)C)[C@@H]1B(O)O | 2.3 |
| CNC(=O)[C@H]1OCC[C@H]([Si](C)(C)C)[C@@H]1B(O)O | 0.7 |
| CNC(=O)[C@H]1OCC[C@H]([Si](C)(C)C)[C@H]1B(O)O | 0.3 |
| CNC(=O)[C@H]1OCC[C@@H]([Si](C)(C)C)[C@H]1B(O)O | 0.0 |

C7H5F4NO (±0.6 kcal/mol)

| isomer | relative enthalpy (kcal/mol) |
| --- | --- |
| FCc1cccnc1OC(F)(F)F | 4.0 |
| Nc1c(F)cccc1OC(F)(F)F | 0.0 |

C7H8ClNS2 (±0.5 kcal/mol)

| isomer | relative enthalpy (kcal/mol) |
| --- | --- |
| ClCSSCc1ccncc1 | 2.1 |
| CSc1cc(Cl)nc(SC)c1 | 0.0 |